Distorted molecules, calculated positions (nm) and forces (kJ/mol/nm, ±9). Atoms in the order of the SMILES, hydrogens last

C[SiH2]CCO:

Energy above the relaxed shape: 863.9 kJ/mol

15
positions, forces
C -0.0951 0.0524 -0.1908 3486 4277 -547
Si 0.0863 0.0739 -0.0754 -8988 -1803 3648
C 0.0757 -0.0696 0.0539 18544 -1796 -23538
C 0.0046 -0.0636 0.1449 -7315 502 25861
O -0.1217 -0.0526 0.1412 257 -2408 -9582
H -0.1063 -0.0427 -0.2401 -68 159 -455
H -0.1644 0.0732 -0.1159 -1424 -154 1090
H -0.0971 0.1665 -0.2584 41 -3729 1331
H 0.0703 0.1933 0.0029 -86 854 381
H 0.1762 0.0932 -0.1566 6170 598 -4862
H 0.0592 -0.1563 -0.0277 -19 1105 1795
H 0.2072 -0.0862 0.0694 -3886 315 311
H 0.0499 0.0190 0.2357 -743 -1280 -2137
H 0.0240 -0.1549 0.2098 66 210 34
H -0.1841 -0.0279 0.1902 -6034 3147 6672

COc1ccc(/C=C/[C@@H](O)Cl)cc1:

Energy above the relaxed shape: 43.3 kJ/mol

24
positions, forces
C 0.2555 -0.2929 -0.2608 -616 -1441 2370
O 0.2620 -0.2395 -0.1273 -156 96 -171
C 0.1621 -0.1533 -0.0903 2349 -1202 331
C 0.0645 -0.1131 -0.1715 -2657 390 -2449
C -0.0345 -0.0253 -0.1220 163 -12 -808
C -0.0264 0.0260 0.0057 -61 -311 -57
C -0.1291 0.1165 0.0520 -497 1242 1112
C -0.1391 0.1765 0.1740 85 -769 -747
C -0.2492 0.2697 0.2092 -561 -404 -985
O -0.3139 0.2282 0.3257 3025 -2551 -1329
Cl -0.1821 0.4357 0.2239 104 339 321
C 0.0806 -0.0173 0.0850 -385 1147 1469
C 0.1733 -0.1039 0.0391 856 -623 342
H 0.3414 -0.3580 -0.2650 94 -203 -220
H 0.1618 -0.3519 -0.2685 554 358 -367
H 0.2638 -0.2162 -0.3300 -48 1291 -1433
H 0.0532 -0.1521 -0.2763 210 498 1257
H -0.1151 0.0071 -0.1883 228 -168 215
H -0.2032 0.1447 -0.0226 -21 -128 87
H -0.0683 0.1582 0.2536 73 -60 29
H -0.3184 0.2797 0.1233 187 -126 521
H -0.3730 0.2913 0.3494 -2682 2804 1077
H 0.0899 0.0243 0.1864 11 -326 -492
H 0.2575 -0.1384 0.0990 -252 158 -74

CC(=O)C[C@@H]1C=C(C(C)=O)C1:

Energy above the relaxed shape: 185.1 kJ/mol

23
positions, forces
C -0.3044 0.2011 -0.1417 6885 -2083 -3909
C -0.2357 0.0831 -0.0740 -1570 1082 4401
O -0.2728 0.0528 0.0425 363 217 -2334
C -0.1137 0.0231 -0.1247 1258 947 -1776
C -0.0473 -0.0823 -0.0475 -2029 -2163 435
C 0.0131 -0.0443 0.0798 -1358 1660 3452
C 0.1320 -0.0910 0.0489 2607 1025 -1032
C 0.2628 -0.0812 0.1127 3922 -2311 690
C 0.2786 -0.0297 0.2568 -4243 828 -790
O 0.3697 -0.1311 0.0622 -3304 1518 532
C 0.0959 -0.1295 -0.0950 -2793 -2473 5191
H -0.3179 0.1699 -0.2466 -387 420 263
H -0.3844 0.2288 -0.0968 -5019 1625 2810
H -0.2264 0.2835 -0.1472 -968 -772 175
H -0.1310 -0.0089 -0.2237 -538 -864 -1371
H -0.0391 0.0999 -0.1511 -204 371 546
H -0.1229 -0.1677 -0.0257 1141 1049 -687
H -0.0288 0.0058 0.1763 665 -1029 -1890
H 0.2432 0.0766 0.2578 369 -666 133
H 0.3750 -0.0355 0.2916 2069 -296 494
H 0.2058 -0.0829 0.3261 904 442 -821
H 0.0972 -0.2370 -0.0923 272 -435 -1143
H 0.1319 -0.0794 -0.1717 1960 1909 -3370

CC#CCC(=O)OOC:

Energy above the relaxed shape: 715.6 kJ/mol

17
positions, forces
C -0.3013 0.1289 0.0774 8806 4219 -3017
C -0.1873 0.0230 0.0776 -11020 10909 -1122
C -0.1193 -0.0635 0.0914 10340 -9389 1859
C 0.0031 -0.1516 0.1163 -3687 2447 -4788
C 0.0983 -0.1446 0.0054 -183 -4377 -9131
O 0.1113 -0.1983 -0.1224 -2498 1689 6813
O 0.1858 -0.0621 0.0362 3169 4653 21
O 0.2739 -0.0266 -0.0818 2347 -1693 1009
C 0.2313 0.0739 -0.1848 8564 6765 12154
H -0.3060 0.1781 -0.0259 -55 -1249 792
H -0.3934 0.1083 0.1008 -4386 -1425 2016
H -0.2476 0.2335 0.1223 -1848 -2895 -144
H 0.0464 -0.1371 0.2015 2517 1608 4787
H -0.0405 -0.2380 0.1252 -1712 -5231 54
H 0.3234 0.0696 -0.2356 920 783 -731
H 0.2201 0.1591 -0.0834 -367 -1175 -4328
H 0.1668 0.0269 -0.2198 -10907 -5638 -6244